## Calculated reaction enthalpies from bond strengths (gas phase, 298.15 K, bond dissociation enthalpies in kJ/mol, ±2 kJ/mol)

O=C(O)CNC(=O)OC[N+](=O)[O-] + O → O=C(NCO)OC[N+](=O)[O-] + O=CO; broken C-C in O=C(O)CNC(=O)OC[N+](=O)[O-] 362.4, O-H in O 496.4; formed C-O in O=C(NCO)OC[N+](=O)[O-] 391.1, C-H in O=CO 411.6; ΔH 858.8 - 802.7 = 56.1 kJ/mol